Reaction thermochemistry (computed, isolated molecules, 298.15 K, ±0.04 eV)

| reaction | heat of reaction (eV) |
| --- | --- |
| O=C(Nc1cnsc1S)C1CC2CSCCC2CO1 + O[N+](=O)[O-] ⇌ O=C(Nc1c([N+](=O)[O-])nsc1S)C1CC2CSCCC2CO1 + O | -0.817 |
| O=C(Nc1cnsn1)c1nnno1 + O[N+](=O)[O-] ⇌ O=C(Nc1nsnc1[N+](=O)[O-])c1nnno1 + O | -0.835 |
| O=C(Nc1coc(C(F)F)c1)Nc1cn[nH]c1O + ClCl ⇌ O=C(Nc1cn[nH]c1O)Nc1cc(C(F)F)oc1Cl + Cl | -1.111 |
| O=C(Nc1cocc1Cl)c1cnoc1C(=O)OCSC1CCCO1 + ClCl ⇌ O=C(Nc1c(Cl)coc1Cl)c1cnoc1C(=O)OCSC1CCCO1 + Cl | -1.046 |
| O=C(Nc1cocn1)C1CCCOC1 + O ⇌ Nc1cocn1 + O=C(O)C1CCCOC1 | 0.246 |
| O=C(Nc1cocn1)NC1CCCC2SCSC12 + OO ⇌ O=C(Nc1cocn1)NC1CCCC2C1SCS2=O + O | -2.223 |
| O=C(Nc1cocn1)c1ccncc1 + O ⇌ Nc1cocn1 + O=C(O)c1ccncc1 | 0.206 |
| O=C(Nc1csc(COC2CCCC2)c1)Nc1nccs1 + ClCl ⇌ O=C(Nc1csc(COC2(Cl)CCCC2)c1)Nc1nccs1 + Cl | -1.521 |
| O=C(Nc1n[nH]c(CS)n1)c1ncccc1B(O)O + O ⇌ Nc1n[nH]c(CS)n1 + O=C(O)c1ncccc1B(O)O | 0.002 |
| O=C(Nc1nc(B(O)O)c[nH]1)N1CCC2C(CO)CCCC2C1 + ClCl ⇌ O=C(Nc1nc(B(O)O)c(Cl)[nH]1)N1CCC2C(CO)CCCC2C1 + Cl | -1.163 |
| O=C(Nc1ncc2nonc2n1)NC1CC(CB(O)O)SCS1 + C ⇌ CB(O)O + CC1CC(NC(=O)Nc2ncc3nonc3n2)SCS1 | 0.095 |
| O=C(Nc1ncc[nH]1)Nc1cccc2ccccc12 + O ⇌ Nc1cccc2ccccc12 + O=C(O)Nc1ncc[nH]1 | 0.053 |